Calculated positions (Å) and forces (eV/Å, ±0.009), distorted molecules. Atoms in the order of the SMILES, hydrogens last

## C/N=C(/CCc1ccccc1)c1cccs1

Energy above the relaxed shape: 2.780 eV

{"atoms": ["C", "N", "C", "C", "C", "C", "C", "C", "C", "C", "C", "C", "C", "C", "C", "S", "H", "H", "H", "H", "H", "H", "H", "H", "H", "H", "H", "H", "H", "H", "H"],
 "positions": [[1.866, -2.359, -0.424], [1.535, -1.16, -1.146], [1.506, 0.02, -0.451], [1.267, 1.189, -1.336], [-0.01, 1.842, -0.94], [-1.298, 0.967, -0.931], [-1.703, 0.486, -2.173], [-2.792, -0.439, -2.241], [-3.401, -0.863, -1.016], [-2.97, -0.274, 0.206], [-1.942, 0.535, 0.173], [1.65, 0.088, 0.992], [1.076, -0.506, 1.955], [1.394, -0.118, 3.304], [2.204, 1.121, 3.252], [2.577, 1.477, 1.632], [2.284, -2.295, 0.538], [0.881, -2.939, -0.151], [2.383, -3.07, -1.057], [1.184, 0.827, -2.327], [2.024, 1.81, -1.191], [-0.231, 2.659, -1.55], [0.002, 2.224, 0.037], [-1.213, 0.791, -3.127], [-3.141, -0.798, -3.188], [-4.268, -1.486, -1.068], [-3.34, -0.626, 1.082], [-1.518, 0.911, 1.181], [0.409, -1.432, 1.792], [1.027, -0.418, 4.211], [2.589, 1.611, 3.984]],
 "forces": [[-3.167, -1.955, -0.25], [0.386, 3.158, 2.255], [0.132, -5.011, -2.922], [-3.084, -2.673, 1.041], [-2.532, -0.856, 0.755], [2.427, 0.383, -3.201], [-1.227, -0.948, -0.92], [0.543, 0.61, 1.976], [0.696, 1.663, -1.025], [-1.999, -2.839, -3.699], [3.46, 3.194, 4.196], [3.014, 4.902, -3.46], [-3.648, -5.701, 5.146], [2.627, 4.953, -2.761], [-4.13, -6.613, -4.83], [-0.114, -0.275, -0.3], [1.191, 0.573, 1.091], [1.303, 0.987, -0.772], [0.338, 0.182, -0.143], [0.329, -0.314, -0.914], [3.365, 3.118, 0.141], [-0.168, 1.387, -1.181], [0.61, 0.692, 1.52], [-0.343, -0.197, 0.996], [-0.099, -0.203, -0.242], [-0.219, -0.471, 0.14], [-1.28, -0.731, 2.466], [-0.738, -0.548, -1.591], [1.002, 1.673, 0.161], [-0.976, -1.208, 1.781], [2.3, 3.067, 4.548]]}

## Cc1ccc(/C=C/[C@H](O)Oc2ccccc2)cc1

Energy above the relaxed shape: 1.858 eV

{"atoms": ["C", "C", "C", "C", "C", "C", "C", "C", "O", "O", "C", "C", "C", "C", "C", "C", "C", "C", "H", "H", "H", "H", "H", "H", "H", "H", "H", "H", "H", "H", "H", "H", "H", "H"],
 "positions": [[4.495, 3.014, 3.733], [3.307, 2.514, 2.962], [2.009, 2.842, 3.337], [0.916, 2.355, 2.627], [1.085, 1.525, 1.519], [-0.102, 1.037, 0.811], [-0.116, 0.188, -0.221], [-1.374, -0.258, -0.905], [-2.531, -0.028, -0.16], [-1.184, -1.631, -1.185], [-2.153, -2.328, -2.317], [-3.141, -1.624, -2.651], [-3.869, -2.309, -3.622], [-3.475, -3.566, -4.058], [-2.333, -4.149, -3.513], [-1.593, -3.477, -2.555], [2.393, 1.2, 1.139], [3.479, 1.686, 1.848], [4.204, 3.782, 4.446], [4.966, 2.202, 4.287], [5.247, 3.434, 3.067], [1.847, 3.485, 4.192], [-0.086, 2.624, 2.936], [-1.051, 1.419, 1.172], [0.795, -0.219, -0.64], [-1.524, 0.28, -1.845], [-2.412, -0.457, 0.693], [-3.485, -0.667, -2.293], [-4.76, -1.851, -4.027], [-4.051, -4.09, -4.808], [-2.015, -5.129, -3.84], [-0.699, -3.909, -2.127], [2.567, 0.565, 0.281], [4.48, 1.423, 1.533]],
 "forces": [[0.004, -0.01, 0.01], [0.011, -0.003, -0.004], [0.011, -0.022, -0.018], [0.004, 0.028, 0.021], [0.005, -0.02, 0.002], [-0.02, -0.013, -0.014], [0.014, 0.088, -0.012], [0.069, -0.9, -0.492], [-0.237, 0.206, 0.167], [-1.323, -0.826, -1.473], [7.998, 3.848, 8.209], [-5.722, 2.145, -3.074], [-1.168, 0.076, -0.831], [-0.115, 0.074, -0.044], [0.187, -1.059, -0.475], [0.156, -4.034, -2.207], [0.031, 0.009, 0.011], [-0.048, 0.007, 0.008], [-0.001, 0.008, 0.005], [0.001, 0.001, 0.002], [0.003, 0.007, -0.011], [-0.004, 0.012, 0.013], [0.0, -0.003, -0.006], [0.009, -0.01, -0.005], [-0.016, -0.001, -0.001], [-0.018, 0.16, 0.019], [0.01, -0.049, -0.047], [0.407, -0.126, 0.217], [-0.055, -0.08, -0.09], [0.021, 0.031, 0.037], [-0.071, -0.061, -0.095], [-0.153, 0.525, 0.18], [-0.01, 0.001, 0.002], [0.021, -0.005, -0.004]]}

## O=N[C@H](CCl)c1cccs1

Energy above the relaxed shape: 1.161 eV

{"atoms": ["O", "N", "C", "C", "Cl", "C", "C", "C", "C", "S", "H", "H", "H", "H", "H", "H"],
 "positions": [[-2.005, -1.402, -1.846], [-1.834, -0.407, -1.188], [-1.085, -0.571, 0.103], [-1.787, 0.02, 1.247], [-3.403, -0.695, 1.478], [0.206, -0.028, -0.151], [1.369, -0.538, -0.131], [2.565, 0.277, -0.432], [2.143, 1.61, -0.509], [0.447, 1.707, -0.381], [-1.059, -1.693, 0.254], [-1.312, 0.038, 2.154], [-2.049, 1.106, 0.92], [1.498, -1.686, -0.106], [3.568, -0.053, -0.557], [2.784, 2.426, -0.668]],
 "forces": [[0.404, 0.159, 0.798], [-1.018, 0.85, -0.712], [-0.938, -4.198, -0.217], [-3.137, 3.46, -2.593], [0.004, -0.355, 0.08], [-1.506, 4.695, 0.117], [6.998, -5.695, -1.134], [-3.071, 1.392, 0.717], [0.095, -3.014, 0.082], [-0.817, 0.842, 0.045], [0.487, 0.967, -0.114], [1.443, -0.19, 1.911], [0.617, -1.561, 0.868], [-0.228, 1.881, 0.281], [0.376, -0.316, 0.109], [0.291, 1.083, -0.243]]}